## Conformers, computed (isolated molecules, atoms numbered as in the SMILES, hydrogens last, from a machine-learned potential, ±0.1 kcal/mol)

### CO[C@@H]1CC[C@@H](C(C)=O)S[C@H]1OC(=O)[C@@H]1CCC[C@@H]1C(F)(F)F

conformer	shape	ΔE (kcal/mol)
1	C1-O2-C3-C4 -168°; C5-C6-C7-C8 -161°; S10-C11-O12-C13 -89°; C11-O12-C13-O14 4°; O12-C13-C15-C16 46°; O2 on C3 axial; C7 on C6 axial; O12 on C11 axial	0.00
2	C1-O2-C3-C4 -137°; C5-C6-C7-C8 -80°; S10-C11-O12-C13 -92°; C11-O12-C13-O14 -3°; O12-C13-C15-C16 -136°; O2 on C3 equatorial; C7 on C6 equatorial; O12 on C11 equatorial	3.56
3	C1-O2-C3-C4 -93°; C5-C6-C7-C8 -167°; S10-C11-O12-C13 -96°; C11-O12-C13-O14 1°; O12-C13-C15-C16 -168°; O2 on C3 equatorial; C7 on C6 equatorial; O12 on C11 equatorial	3.97

### CO[C@@H]1CC[C@@H](C(C)=O)S[C@H]1OC(=O)[C@H]1CCC[C@H]1C(F)(F)F

conformer	shape	ΔE (kcal/mol)
1	C1-O2-C3-C4 -172°; C5-C6-C7-C8 -178°; S10-C11-O12-C13 -88°; C11-O12-C13-O14 6°; O12-C13-C15-C16 -45°; O2 on C3 axial; C7 on C6 axial; O12 on C11 axial	0.00
2	C1-O2-C3-C4 -78°; C5-C6-C7-C8 -170°; S10-C11-O12-C13 -147°; C11-O12-C13-O14 -1°; O12-C13-C15-C16 -43°; O2 on C3 axial; C7 on C6 axial; O12 on C11 axial	1.15
3	C1-O2-C3-C4 -157°; C5-C6-C7-C8 -175°; S10-C11-O12-C13 -126°; C11-O12-C13-O14 -3°; O12-C13-C15-C16 173°	3.55
4	C1-O2-C3-C4 -88°; C5-C6-C7-C8 -169°; S10-C11-O12-C13 -99°; C11-O12-C13-O14 2°; O12-C13-C15-C16 146°; O2 on C3 equatorial; C7 on C6 equatorial; O12 on C11 equatorial	4.46
5	C1-O2-C3-C4 -89°; C5-C6-C7-C8 88°; S10-C11-O12-C13 -101°; C11-O12-C13-O14 2°; O12-C13-C15-C16 145°; O2 on C3 equatorial; C7 on C6 equatorial; O12 on C11 equatorial	5.29

### CO[C@@H]1CC[C@@H](C(F)(F)F)[C@@H]2[C@@H](SC)[C@@H]3CCCC[C@]213

conformer	shape	ΔE (kcal/mol)
1	C1-O2-C3-C4 -70°; C5-C6-C7-F8 68°; C11-C12-S13-C14 55°	0.00
2	C1-O2-C3-C4 -80°; C5-C6-C7-F8 68°; C11-C12-S13-C14 -175°	0.34
3	C1-O2-C3-C4 -82°; C5-C6-C7-F8 177°; C11-C12-S13-C14 -100°	2.14
4	C1-O2-C3-C4 -82°; C5-C6-C7-F8 56°; C11-C12-S13-C14 170°	2.42
5	C1-O2-C3-C4 -75°; C5-C6-C7-F8 -53°; C11-C12-S13-C14 52°	2.76

### CO[C@@H]1CC[C@H](C(F)(F)F)[C@@H]2[C@@H](SC)[C@@H]3CCCC[C@]213

conformer	shape	ΔE (kcal/mol)
1	C1-O2-C3-C4 -72°; C5-C6-C7-F8 63°; C11-C12-S13-C14 46°; O2 on C3 axial; C7 on C6 equatorial; C12 on C11 axial; C19 on C20 axial; C15 on C20 equatorial; C12 on C15 equatorial; C3 on C20 axial; C11 on C20 equatorial	0.00
2	C1-O2-C3-C4 -82°; C5-C6-C7-F8 -57°; C11-C12-S13-C14 -178°; O2 on C3 axial; C7 on C6 equatorial; C12 on C11 axial; C19 on C20 axial; C15 on C20 equatorial; C12 on C15 equatorial; C3 on C20 axial; C11 on C20 equatorial	0.29
3	C1-O2-C3-C4 -70°; C5-C6-C7-F8 63°; C11-C12-S13-C14 47°	2.73
4	C1-O2-C3-C4 -72°; C5-C6-C7-F8 62°; C11-C12-S13-C14 172°	2.81

### CO[C@@H]1CC[C@@](C)(N)[C@@]1([C@@H](C(C)=O)[C@@H](Cl)C=O)S(C)(=O)=O

conformer	shape	ΔE (kcal/mol)
1	C1-O2-C3-C4 -85°; C5-C6-N8-H33 -165°; C6-C9-C10-C11 71°; C9-C10-C11-C12 108°; C9-C10-C14-Cl15 170°; hydrogen bond N8-H···O13 2.12 Å	0.00
2	C1-O2-C3-C4 -78°; C5-C6-N8-H33 31°; C6-C9-C10-C11 170°; C9-C10-C11-C12 61°; C9-C10-C14-Cl15 129°; hydrogen bond N8-H···O20 2.26 Å	1.24
3	C1-O2-C3-C4 -81°; C5-C6-N8-H33 -165°; C6-C9-C10-C11 -83°; C9-C10-C11-C12 -100°; C9-C10-C14-Cl15 154°; hydrogen bond N8-H···O17 2.10 Å	1.84
4	C1-O2-C3-C4 -80°; C5-C6-N8-H33 178°; C6-C9-C10-C11 49°; C9-C10-C11-C12 -174°; C9-C10-C14-Cl15 132°; hydrogen bond N8-H···O13 1.96 Å	1.88
5	C1-O2-C3-C4 -64°; C5-C6-N8-H33 -165°; C6-C9-C10-C11 59°; C9-C10-C11-C12 53°; C9-C10-C14-Cl15 111°	3.04

### CO[C@@H]1CC[C@@](C)(N)[C@]1([C@@H](C(C)=O)[C@H](Cl)C=O)S(C)(=O)=O

conformer	shape	ΔE (kcal/mol)
1	C1-O2-C3-C4 -69°; C5-C6-N8-H33 -44°; C6-C9-C10-C11 -48°; C9-C10-C11-C12 -127°; C9-C10-C14-Cl15 80°; hydrogen bond N8-H···O13 2.09 Å	0.00
2	C1-O2-C3-C4 -66°; C5-C6-N8-H33 176°; C6-C9-C10-C11 -35°; C9-C10-C11-C12 -120°; C9-C10-C14-Cl15 -81°; hydrogen bond N8-H···O13 2.00 Å	0.35
3	C1-O2-C3-C4 -68°; C5-C6-N8-H33 -28°; C6-C9-C10-C11 40°; C9-C10-C11-C12 -143°; C9-C10-C14-Cl15 -99°	1.14
4	C1-O2-C3-C4 -75°; C5-C6-N8-H33 37°; C6-C9-C10-C11 58°; C9-C10-C11-C12 -130°; C9-C10-C14-Cl15 89°	2.39
5	C1-O2-C3-C4 -65°; C5-C6-N8-H33 -160°; C6-C9-C10-C11 54°; C9-C10-C11-C12 71°; C9-C10-C14-Cl15 -154°; hydrogen bond N8-H···O13 2.24 Å	4.20